# Bond dissociation enthalpies (calculated, gas phase, 298.15 K, ±1.9 kJ/mol)

## Cc1ccc(C(N)C[SiH3])cc1

bond	radicals formed	bond dissociation enthalpy (kJ/mol)
C-C	methyl radical, [CH3] + NC(C[SiH3])c1cc[c]cc1	432
C-C	Cc1cc[c]cc1 + N[CH]C[SiH3]	399
C-N	Cc1ccc([CH]C[SiH3])cc1 + amino radical, [NH2]	304
C-C	Cc1ccc([CH]N)cc1 + [CH2][SiH3]	289
C-Si	[CH2]C(N)c1ccc(C)cc1 + [SiH3]	363
C-H	[CH2]c1ccc(C(N)C[SiH3])cc1 + hydrogen atom, [H]	374
C-H	Cc1[c]cc(C(N)C[SiH3])cc1 + hydrogen atom, [H]	471
C-H	Cc1c[c]c(C(N)C[SiH3])cc1 + hydrogen atom, [H]	470
C-H	Cc1ccc([C](N)C[SiH3])cc1 + hydrogen atom, [H]	335
N-H	Cc1ccc(C([NH])C[SiH3])cc1 + hydrogen atom, [H]	422
C-H	Cc1ccc(C(N)[CH][SiH3])cc1 + hydrogen atom, [H]	406
Si-H	Cc1ccc(C(N)C[SiH2])cc1 + hydrogen atom, [H]	387

## N#CC(N)CBr

bond	radicals formed	bond dissociation enthalpy (kJ/mol)
C-C	[C]#N + N[CH]CBr	436
C-N	N#C[CH]CBr + amino radical, [NH2]	326
C-C	N#C[CH]N + [CH2]Br	304
C-Br	[CH2]C(N)C#N + bromine atom, [Br]	297
C-H	N#C[C](N)CBr + hydrogen atom, [H]	338
N-H	N#CC([NH])CBr + hydrogen atom, [H]	434
C-H	N#CC(N)[CH]Br + hydrogen atom, [H]	423

## N#CC(N)CC1CC1

bond	radicals formed	bond dissociation enthalpy (kJ/mol)
C-C	[C]#N + N[CH]CC1CC1	472
C-N	N#C[CH]CC1CC1 + amino radical, [NH2]	328
C-C	N#C[CH]N + [CH2]C1CC1	302
C-C	[CH2]C(N)C#N + [CH]1CC1	422
C-H	N#C[C](N)CC1CC1 + hydrogen atom, [H]	347
N-H	N#CC([NH])CC1CC1 + hydrogen atom, [H]	430
C-H	N#CC(N)[CH]C1CC1 + hydrogen atom, [H]	413
C-H	N#CC(N)C[C]1CC1 + hydrogen atom, [H]	445
C-H	N#CC(N)CC1[CH]C1 + hydrogen atom, [H]	456

## N#CC(N)CCO

bond	radicals formed	bond dissociation enthalpy (kJ/mol)
C-C	[C]#N + N[CH]CCO	473
C-N	N#C[CH]CCO + amino radical, [NH2]	332
C-C	N#C[CH]N + [CH2]CO	319
C-C	[CH2]C(N)C#N + [CH2]O	376
C-O	[CH2]CC(N)C#N + hydroxyl radical, [OH]	400
C-H	N#C[C](N)CCO + hydrogen atom, [H]	349
N-H	N#CC([NH])CCO + hydrogen atom, [H]	432
C-H	N#CC(N)[CH]CO + hydrogen atom, [H]	427
C-H	N#CC(N)C[CH]O + hydrogen atom, [H]	390
O-H	N#CC(N)CC[O] + hydrogen atom, [H]	444